Calculated conformers (isolated molecules, atoms numbered as in the SMILES, hydrogens last, from a machine-learned potential, ±0.004 eV)

COCC(=O)C(=O)P(C)C:

| conformer | shape | relative energy (eV) |
| --- | --- | --- |
| 1 | C1-O2-C3-C4 -77°; O2-C3-C4-O5 5°; C3-C4-C6-O7 -12°; C4-C6-P8-C9 -161° | 0.000 |
| 2 | C1-O2-C3-C4 76°; O2-C3-C4-O5 -2°; C3-C4-C6-O7 -5°; C4-C6-P8-C9 -62° | 0.009 |
| 3 | C1-O2-C3-C4 169°; O2-C3-C4-O5 126°; C3-C4-C6-O7 -41°; C4-C6-P8-C9 -152° | 0.038 |
| 4 | C1-O2-C3-C4 179°; O2-C3-C4-O5 -2°; C3-C4-C6-O7 8°; C4-C6-P8-C9 60° | 0.040 |

COCC(=O)C(=O)c1ccc(C(F)(F)F)cc1:

| conformer | shape | relative energy (eV) |
| --- | --- | --- |
| 1 | C1-O2-C3-C4 -78°; O2-C3-C4-O5 5°; C3-C4-C6-O7 -38°; C4-C6-C8-C9 -7°; C10-C11-C12-F13 151° | 0.000 |
| 2 | C1-O2-C3-C4 169°; O2-C3-C4-O5 135°; C3-C4-C6-O7 -50°; C4-C6-C8-C9 -8°; C10-C11-C12-F13 -139° | 0.003 |
| 3 | C1-O2-C3-C4 -169°; O2-C3-C4-O5 -137°; C3-C4-C6-O7 52°; C4-C6-C8-C9 6°; C10-C11-C12-F13 -91° | 0.004 |
| 4 | C1-O2-C3-C4 -75°; O2-C3-C4-O5 -2°; C3-C4-C6-O7 27°; C4-C6-C8-C9 12°; C10-C11-C12-F13 -111° | 0.013 |
| 5 | C1-O2-C3-C4 75°; O2-C3-C4-O5 2°; C3-C4-C6-O7 -29°; C4-C6-C8-C9 -10°; C10-C11-C12-F13 -88° | 0.014 |

COCC(=O)C(=O)c1ccco1:

| conformer | shape | relative energy (eV) |
| --- | --- | --- |
| 1 | C1-O2-C3-C4 -78°; O2-C3-C4-O5 3°; C3-C4-C6-O7 -2°; C4-C6-C8-C9 0° | 0.000 |
| 2 | C1-O2-C3-C4 179°; O2-C3-C4-O5 0°; C3-C4-C6-O7 0°; C4-C6-C8-C9 1° | 0.033 |
| 3 | C1-O2-C3-C4 159°; O2-C3-C4-O5 127°; C3-C4-C6-O7 -36°; C4-C6-C8-C9 -2° | 0.057 |
| 4 | C1-O2-C3-C4 153°; O2-C3-C4-O5 128°; C3-C4-C6-O7 -36°; C4-C6-C8-C9 -2° | 0.058 |

COc1ccc(C(=O)C(=O)C(C)(C)C)cc1:

| conformer | shape | relative energy (eV) |
| --- | --- | --- |
| 1 | C1-O2-C3-C4 -1°; C5-C6-C7-O8 179°; C6-C7-C9-O10 59°; C7-C9-C11-C12 -80° | 0.000 |
| 2 | C1-O2-C3-C4 0°; C5-C6-C7-O8 -180°; C6-C7-C9-O10 -56°; C7-C9-C11-C12 -39° | 0.001 |
| 3 | C1-O2-C3-C4 180°; C5-C6-C7-O8 179°; C6-C7-C9-O10 -60°; C7-C9-C11-C12 -40° | 0.006 |
| 4 | C1-O2-C3-C4 180°; C5-C6-C7-O8 -180°; C6-C7-C9-O10 -62°; C7-C9-C11-C12 -39° | 0.006 |

COc1ccc(C(=O)C(=O)C(F)F)cc1:

| conformer | shape | relative energy (eV) |
| --- | --- | --- |
| 1 | C1-O2-C3-C4 -180°; C5-C6-C7-O8 -2°; C6-C7-C9-O10 -42°; C7-C9-C11-F12 -178° | 0.000 |
| 2 | C1-O2-C3-C4 -179°; C5-C6-C7-O8 177°; C6-C7-C9-O10 -42°; C7-C9-C11-F12 -61° | 0.009 |
| 3 | C1-O2-C3-C4 179°; C5-C6-C7-O8 1°; C6-C7-C9-O10 46°; C7-C9-C11-F12 42° | 0.087 |
| 4 | C1-O2-C3-C4 0°; C5-C6-C7-O8 -4°; C6-C7-C9-O10 -45°; C7-C9-C11-F12 -42° | 0.093 |
| 5 | C1-O2-C3-C4 0°; C5-C6-C7-O8 180°; C6-C7-C9-O10 -78°; C7-C9-C11-F12 -103° | 0.103 |

COc1ccc(C(=O)C(=O)c2cccs2)cc1:

| conformer | shape | relative energy (eV) |
| --- | --- | --- |
| 1 | C1-O2-C3-C4 -180°; C5-C6-C7-O8 -1°; C6-C7-C9-O10 -51°; C7-C9-C11-C12 -2° | 0.000 |
| 2 | C1-O2-C3-C4 179°; C5-C6-C7-O8 176°; C6-C7-C9-O10 -50°; C7-C9-C11-C12 -1° | 0.008 |
| 3 | C1-O2-C3-C4 -179°; C5-C6-C7-O8 -5°; C6-C7-C9-O10 -39°; C7-C9-C11-C12 -174° | 0.030 |
| 4 | C1-O2-C3-C4 180°; C5-C6-C7-O8 172°; C6-C7-C9-O10 -39°; C7-C9-C11-C12 -173° | 0.038 |